## Conformers (calculated, gas phase, atoms numbered as in the SMILES, hydrogens last, from a machine-learned potential, ±0.1 kcal/mol)

### C[C@@H](N1OCC[C@@H](CN)[C@H]2CCO[C@@H]21)[C@]12CNO[C@H]1SCSC2

conformer  shape                                                                                                                                      ΔE (kcal/mol)
1          C1-C2-N3-O4 37°; C6-C7-C8-N9 -177°; C7-C8-N9-H35 66°; C1-C2-C15-C16 -62°                                                                   0.00
2          C1-C2-N3-O4 38°; C6-C7-C8-N9 -64°; C7-C8-N9-H35 -169°; C1-C2-C15-C16 -63°; C2 on C15 axial; C16 on C15 equatorial; O18 on C19 axial        2.02
3          C1-C2-N3-O4 39°; C6-C7-C8-N9 -65°; C7-C8-N9-H35 -170°; C1-C2-C15-C16 -61°                                                                  3.19
4          C1-C2-N3-O4 38°; C6-C7-C8-N9 -64°; C7-C8-N9-H35 62°; C1-C2-C15-C16 178°; C2 on C15 axial; C16 on C15 equatorial; O18 on C19 axial          5.33
5          C1-C2-N3-O4 69°; C6-C7-C8-N9 55°; C7-C8-N9-H35 -82°; C1-C2-C15-C16 -72°; hydrogen bond N17-H···N9 2.25 Å; hydrogen bond N17-H···O4 2.26 Å  5.72

### Cl[C@@H]1[C@H]2CCC[C@@H]12

conformer  shape                    ΔE (kcal/mol)
1          differs in other angles  0.00
2          differs in other angles  2.85